Enthalpies of homolysis, computed (isolated molecules, 298.15 K, ±0.5 kcal/mol)

C#CC=C(Br)C1CC1

bond  radicals formed                           enthalpy of homolysis (kcal/mol)
C-C   [C]#C + [CH]=C(Br)C1CC1                   136.9
C-H   [C]#CC=C(Br)C1CC1 + hydrogen atom ([H])   128.2
C-C   C#CC=[C]Br + [CH]1CC1                     111.3
C-H   C#CC=C(Br)C1[CH]C1 + hydrogen atom ([H])  108.7
C-H   C#C[C]=C(Br)C1CC1 + hydrogen atom ([H])   100.5
C-H   C#CC=C(Br)[C]1CC1 + hydrogen atom ([H])   92.3
C-Br  C#CC=[C]C1CC1 + bromine atom ([Br])       79.1

COC(=O)C(O)(C#N)CCl

bond  radicals formed                                enthalpy of homolysis (kcal/mol)
O-H   COC(=O)C([O])(C#N)CCl + hydrogen atom ([H])    113.9
C-O   methoxy radical (C[O]) + N#CC(O)([C]=O)CCl     104.4
C-H   [CH2]OC(=O)C(O)(C#N)CCl + hydrogen atom ([H])  101.1
C-H   COC(=O)C(O)(C#N)[CH]Cl + hydrogen atom ([H])   99.9
C-C   COC(=O)[C](O)CCl + [C]#N                       97.2
C-O   methyl radical ([CH3]) + N#CC(O)(CCl)C([O])=O  93.8
C-Cl  [CH2]C(O)(C#N)C(=O)OC + chlorine atom ([Cl])   84.8
C-O   COC(=O)[C](C#N)CCl + hydroxyl radical ([OH])   83.2
C-C   CO[C]=O + N#C[C](O)CCl                         78.0
C-C   COC(=O)[C](O)C#N + [CH2]Cl                     67.8

COC1COC(S)C1

bond  radicals formed                         enthalpy of homolysis (kcal/mol)
C-H   COC1[CH]C(S)OC1 + hydrogen atom ([H])   99.2
C-H   CO[C]1COC(S)C1 + hydrogen atom ([H])    95.9
C-H   [CH2]OC1COC(S)C1 + hydrogen atom ([H])  95.7
C-H   COC1[CH]OC(S)C1 + hydrogen atom ([H])   94.2
C-H   COC1CO[C](S)C1 + hydrogen atom ([H])    92.6
S-H   COC1COC([S])C1 + hydrogen atom ([H])    87.8
C-O   methoxy radical (C[O]) + SC1C[CH]CO1    84.5
C-O   methyl radical ([CH3]) + [O]C1COC(S)C1  83.9
C-S   COC1C[CH]OC1 + sulfanyl radical ([SH])  71.8